## Reaction thermochemistry (calculated, gas phase, 298.15 K, ±0.4 to 1 kcal/mol)

{"reaction": "CSC1CN1[SiH3] + chlorine, ClCl ⇌ [SiH3]N1CC1SCCl + hydrogen chloride, Cl", "reaction_enthalpy_kcal_per_mol": -27.7}
{"reaction": "CSC1CN1[SiH3] + hydrogen peroxide, OO ⇌ CS(=O)C1CN1[SiH3] + water, O", "reaction_enthalpy_kcal_per_mol": -51.6}
{"reaction": "CSC1CN1[SiH3] + chlorine, ClCl ⇌ CSC1C(Cl)N1[SiH3] + hydrogen chloride, Cl", "reaction_enthalpy_kcal_per_mol": -29.6}
{"reaction": "CSN1CC1 + chlorine, ClCl ⇌ ClCSN1CC1 + hydrogen chloride, Cl", "reaction_enthalpy_kcal_per_mol": -27.7}
{"reaction": "CSN1CC1 + chlorine, ClCl ⇌ CSN1CC1Cl + hydrogen chloride, Cl", "reaction_enthalpy_kcal_per_mol": -29.3}
{"reaction": "CSN1CC1C(C)=O + water, O ⇌ CSN1CC1C(C)(O)O", "reaction_enthalpy_kcal_per_mol": -8.3}
{"reaction": "CSN1CC1C(C)=O + methanol, CO ⇌ COC(C)(O)C1CN1SC", "reaction_enthalpy_kcal_per_mol": -9.3}
{"reaction": "CSN1CC1C(C)=O + chlorine, ClCl ⇌ CSN1C(Cl)C1C(C)=O + hydrogen chloride, Cl", "reaction_enthalpy_kcal_per_mol": -27.8}
{"reaction": "CSN1CC1C(C)=O + methylamine, CN ⇌ CN=C(C)C1CN1SC + water, O", "reaction_enthalpy_kcal_per_mol": -1.0}
{"reaction": "CSN1CC1C(C)=O + chlorine, ClCl ⇌ CC(=O)C1CN1SCCl + hydrogen chloride, Cl", "reaction_enthalpy_kcal_per_mol": -27.3}
{"reaction": "CSN1CC1C(C)=O + hydroxylamine, NO ⇌ CSN1CC1C(C)=NO + water, O", "reaction_enthalpy_kcal_per_mol": -11.5}
{"reaction": "CSN1CC1C(C)=O + hydrogen, [H][H] ⇌ CSN1CC1C(C)O", "reaction_enthalpy_kcal_per_mol": -16.5}
{"reaction": "CSN1CC1C(C)=O + methane, C ⇌ ethane, CC + CSN1CC1C=O", "reaction_enthalpy_kcal_per_mol": 9.9}
{"reaction": "CSN1CC1S + chlorine, ClCl ⇌ CSN1C(S)C1Cl + hydrogen chloride, Cl", "reaction_enthalpy_kcal_per_mol": -29.1}
{"reaction": "CSN1CC1S + chlorine, ClCl ⇌ CSN1CC1(S)Cl + hydrogen chloride, Cl", "reaction_enthalpy_kcal_per_mol": -28.0}
{"reaction": "C[Si](C)(C)N1CC1 + chlorine, ClCl ⇌ C[Si](C)(C)N1CC1Cl + hydrogen chloride, Cl", "reaction_enthalpy_kcal_per_mol": -31.2}
{"reaction": "C[Si](C)(C)N1CC1 + chlorine, ClCl ⇌ C[Si](C)(CCl)N1CC1 + hydrogen chloride, Cl", "reaction_enthalpy_kcal_per_mol": -25.5}
{"reaction": "C[Si](C)(C)N1CC1CCl + chlorine, ClCl ⇌ C[Si](C)(C)N1CC1(Cl)CCl + hydrogen chloride, Cl", "reaction_enthalpy_kcal_per_mol": -30.5}
{"reaction": "C[Si](C)(C)N1CC1CCl ⇌ C=C1CN1[Si](C)(C)C + hydrogen chloride, Cl", "reaction_enthalpy_kcal_per_mol": 20.0}
{"reaction": "C[Si](C)(C)N1CC1CCl + water, O ⇌ C[Si](C)(C)N1CC1CO + hydrogen chloride, Cl", "reaction_enthalpy_kcal_per_mol": 4.3}
{"reaction": "C[Si](C)(C)N1CC1CCl + chlorine, ClCl ⇌ C[Si](C)(C)N1CC1C(Cl)Cl + hydrogen chloride, Cl", "reaction_enthalpy_kcal_per_mol": -27.6}
{"reaction": "C[Si](C)(C)N1CC1CCl + methane, C ⇌ CC1CN1[Si](C)(C)C + chloromethane, CCl", "reaction_enthalpy_kcal_per_mol": 4.6}
{"reaction": "Cc1ccc(C2CN2Cc2ccccc2)cc1 + methane, C ⇌ Cc1ccc(C2CN2C)cc1 + toluene, Cc1ccccc1", "reaction_enthalpy_kcal_per_mol": 4.7}
{"reaction": "Cc1ccc(C2CN2Cc2ccccc2)cc1 + nitric acid, O[N+](=O)[O-] ⇌ Cc1ccc(C2CN2Cc2ccccc2)cc1[N+](=O)[O-] + water, O", "reaction_enthalpy_kcal_per_mol": -29.0}
{"reaction": "Cc1ccc(C2CN2Cc2ccccc2)cc1 + chlorine, ClCl ⇌ Cc1ccc(C2CN2Cc2ccccc2)cc1Cl + hydrogen chloride, Cl", "reaction_enthalpy_kcal_per_mol": -30.3}
{"reaction": "Cc1ccc(C2CN2Cc2ccccc2)cc1 + chlorine, ClCl ⇌ Cc1ccc(C2CN2Cc2cccc(Cl)c2)cc1 + hydrogen chloride, Cl", "reaction_enthalpy_kcal_per_mol": -29.4}
{"reaction": "Cc1ccc(C2CN2Cc2ccccc2)cc1 + chlorine, ClCl ⇌ Cc1ccc(C2(Cl)CN2Cc2ccccc2)cc1 + hydrogen chloride, Cl", "reaction_enthalpy_kcal_per_mol": -28.4}
{"reaction": "Cc1ccc(C2CN2Cc2ccccc2)cc1 + chlorine, ClCl ⇌ Cc1ccc(C2C(Cl)N2Cc2ccccc2)cc1 + hydrogen chloride, Cl", "reaction_enthalpy_kcal_per_mol": -29.0}
{"reaction": "Cc1ccc(C2CN2Cc2ccccc2)cc1 + nitric acid, O[N+](=O)[O-] ⇌ Cc1ccc(C2CN2Cc2ccccc2[N+](=O)[O-])cc1 + water, O", "reaction_enthalpy_kcal_per_mol": -29.1}
{"reaction": "ClCN1CC1 + water, O ⇌ OCN1CC1 + hydrogen chloride, Cl", "reaction_enthalpy_kcal_per_mol": 4.6}
{"reaction": "ClCN1CC1 + chlorine, ClCl ⇌ ClCN1CC1Cl + hydrogen chloride, Cl", "reaction_enthalpy_kcal_per_mol": -28.8}
{"reaction": "ClCN1CC1 + chlorine, ClCl ⇌ ClC(Cl)N1CC1 + hydrogen chloride, Cl", "reaction_enthalpy_kcal_per_mol": -26.7}
{"reaction": "ClCN1CC1c1cccs1 + chlorine, ClCl ⇌ ClCN1C(Cl)C1c1cccs1 + hydrogen chloride, Cl", "reaction_enthalpy_kcal_per_mol": -28.8}
{"reaction": "ClCN1CC1c1cccs1 + chlorine, ClCl ⇌ ClCN1CC1c1ccc(Cl)s1 + hydrogen chloride, Cl", "reaction_enthalpy_kcal_per_mol": -25.3}
{"reaction": "ClCN1CC1c1cccs1 + chlorine, ClCl ⇌ ClCN1CC1c1cc(Cl)cs1 + hydrogen chloride, Cl", "reaction_enthalpy_kcal_per_mol": -27.8}
{"reaction": "ClCN1CC1c1cccs1 + nitric acid, O[N+](=O)[O-] ⇌ O=[N+]([O-])c1csc(C2CN2CCl)c1 + water, O", "reaction_enthalpy_kcal_per_mol": -29.1}
{"reaction": "ClCN1CC1c1cccs1 + nitric acid, O[N+](=O)[O-] ⇌ O=[N+]([O-])c1ccsc1C1CN1CCl + water, O", "reaction_enthalpy_kcal_per_mol": -28.7}
{"reaction": "ClCN1CC1c1cccs1 + chlorine, ClCl ⇌ ClCN1CC1(Cl)c1cccs1 + hydrogen chloride, Cl", "reaction_enthalpy_kcal_per_mol": -24.9}
{"reaction": "ClCN1CC1c1cccs1 + water, O ⇌ OCN1CC1c1cccs1 + hydrogen chloride, Cl", "reaction_enthalpy_kcal_per_mol": 4.6}
{"reaction": "ClN1CC1 + chlorine, ClCl ⇌ ClC1CN1Cl + hydrogen chloride, Cl", "reaction_enthalpy_kcal_per_mol": -27.8}
{"reaction": "Clc1ccc(N2CC2)cc1 + nitric acid, O[N+](=O)[O-] ⇌ O=[N+]([O-])c1cc(Cl)ccc1N1CC1 + water, O", "reaction_enthalpy_kcal_per_mol": -24.9}
{"reaction": "Clc1ccc(N2CC2)cc1 + chlorine, ClCl ⇌ Clc1ccc(N2CC2Cl)cc1 + hydrogen chloride, Cl", "reaction_enthalpy_kcal_per_mol": -29.1}
{"reaction": "Clc1ccc(N2CC2)cc1 + chlorine, ClCl ⇌ Clc1ccc(N2CC2)c(Cl)c1 + hydrogen chloride, Cl", "reaction_enthalpy_kcal_per_mol": -28.2}
{"reaction": "Clc1ccc(N2CC2)cc1 + nitric acid, O[N+](=O)[O-] ⇌ O=[N+]([O-])c1cc(N2CC2)ccc1Cl + water, O", "reaction_enthalpy_kcal_per_mol": -23.7}
{"reaction": "Clc1ccc(N2CC2)cc1 + chlorine, ClCl ⇌ Clc1ccc(N2CC2)cc1Cl + hydrogen chloride, Cl", "reaction_enthalpy_kcal_per_mol": -27.4}
{"reaction": "FC(F)(F)N1CC1 + chlorine, ClCl ⇌ FC(F)(F)N1CC1Cl + hydrogen chloride, Cl", "reaction_enthalpy_kcal_per_mol": -27.0}